Calculated electron affinities of radicals (gas phase, 298.15 K, ±2 kJ/mol)

radical,anion,electron affinity (kJ/mol)
[NH]C=C[N+](=O)[O-],[NH-]C=C[N+](=O)[O-],289.5
CCC([O])=CC(F)(F)F,CCC([O-])=CC(F)(F)F,266.0
Cc1ccc([C](O)C(=O)CO)cc1,Cc1ccc([C-](O)C(=O)CO)cc1,195.9
Cc1ccc(C([O])C(=O)CO)cc1,Cc1ccc(C([O-])C(=O)CO)cc1,302.5
Cc1ccc(C(O)C(=O)[CH]O)cc1,Cc1ccc(C(O)C(=O)[CH-]O)cc1,187.4
Cc1ccc(C(O)C(=O)C[O])cc1,Cc1ccc(C(O)C(=O)C[O-])cc1,271.5